## Bond dissociation enthalpies of BrC1NCCO1, computed (isolated molecules, 298.15 K, from a machine-learned potential, ±0.4 kcal/mol)

bond: radicals formed | bond dissociation enthalpy (kcal/mol)
- C-Br: bromine atom, [Br] + [CH]1NCCO1 | 70.7
- C-H: Br[C]1NCCO1 + hydrogen atom, [H] | 94.9
- N-H: BrC1[N]CCO1 + hydrogen atom, [H] | 94.2
- C-H: BrC1N[CH]CO1 + hydrogen atom, [H] | 93.7
- C-H: BrC1NC[CH]O1 + hydrogen atom, [H] | 96.9